**Computed proton affinities of COCN(C=O)Cc1ccco1 (isolated molecules, 298.15 K, ±0.02 eV)**

ion formed: atom | proton affinity (eV)
COCN(C=[OH+])Cc1ccco1: O | 9.291